**Acidities, calculated (gas phase, 298.15 K, from a machine-learned potential, ±1.9 kJ/mol)**

O=C(CO)C(O)C(F)F:

ion formed: atom; deprotonation enthalpy (kJ/mol)
O=C([CH-]O)C(O)C(F)F: C; 1435.0
O=C(CO)[C-](O)C(F)F: C; 1435.9
O=C(CO)C([O-])C(F)F: O; 1464.3
O=C(C[O-])C(O)C(F)F: O; 1474.1

SCC#CCBr:

[S-]CC#CCBr: S; 1442.4